# Calculated bonds broken and formed (isolated molecules, 298.15 K, bond dissociation enthalpies in kcal/mol, ±0.5 kcal/mol)

OCCn1cccc1 + OO -> OCO + OCn1cccc1; broken C-C in OCCn1cccc1 81.3, O-O in OO 50.1; formed C-O in OCO 98.7, C-O in OCn1cccc1 90.0; ΔH 131.4 - 188.7 = -57.3 kcal/mol